**Bond strengths, calculated (isolated molecules, 298.15 K, some bonds left out, machine-learned potential, ±1.9 kJ/mol)**

CCC(C)N=[N+]=[N-]:

| bond | radicals formed | bond dissociation enthalpy (kJ/mol) |
| --- | --- | --- |
| C-N | C[CH]CC + [N]=[N+]=[N-] | 307 |
| C-C | ethyl radical ([CH2]C) + C[CH]N=[N+]=[N-] | 338 |
| C-C | CC[CH]N=[N+]=[N-] + methyl radical ([CH3]) | 346 |
| C-H | CC[C](C)N=[N+]=[N-] + hydrogen atom ([H]) | 379 |
| C-C | methyl radical ([CH3]) + [CH2]C(C)N=[N+]=[N-] | 381 |
| C-H | C[CH]C(C)N=[N+]=[N-] + hydrogen atom ([H]) | 416 |
| C-H | [CH2]CC(C)N=[N+]=[N-] + hydrogen atom ([H]) | 426 |
| C-H | [CH2]C(CC)N=[N+]=[N-] + hydrogen atom ([H]) | 431 |

CC#CCCCCC:

| bond | radicals formed | bond dissociation enthalpy (kJ/mol) |
| --- | --- | --- |
| C-C | [CH2]C#CC + [CH2]CCC | 326 |
| C-C | [CH2]CCC#CC + ethyl radical ([CH2]C) | 371 |
| C-H | CC#C[CH]CCCC + hydrogen atom ([H]) | 371 |
| C-C | [CH2]CCCC#CC + methyl radical ([CH3]) | 374 |
| C-C | [CH2]CC#CC + [CH2]CC | 376 |
| C-H | [CH2]C#CCCCCC + hydrogen atom ([H]) | 379 |
| C-H | CC#CCCC[CH]C + hydrogen atom ([H]) | 413 |
| C-H | CC#CCC[CH]CC + hydrogen atom ([H]) | 415 |
| C-H | CC#CC[CH]CCC + hydrogen atom ([H]) | 418 |
| C-H | [CH2]CCCCC#CC + hydrogen atom ([H]) | 424 |
| C-C | [C]#CC + [CH2]CCCC | 520 |
| C-C | methyl radical ([CH3]) + [C]#CCCCCC | 523 |

CC(=O)COCF:

| bond | radicals formed | bond dissociation enthalpy (kJ/mol) |
| --- | --- | --- |
| C-O | [CH2]C(C)=O + [O]CF | 319 |
| C-C | acetyl radical (C[C]=O) + [CH2]OCF | 335 |
| C-C | methyl radical ([CH3]) + O=[C]COCF | 355 |
| C-H | CC(=O)[CH]OCF + hydrogen atom ([H]) | 364 |
| C-O | CC(=O)C[O] + [CH2]F | 388 |
| C-H | [CH2]C(=O)COCF + hydrogen atom ([H]) | 401 |
| C-H | CC(=O)CO[CH]F + hydrogen atom ([H]) | 416 |
| C-F | [CH2]OCC(C)=O + fluorine atom ([F]) | 485 |

N#CCOP(=O)(O)O:

| bond | radicals formed | bond dissociation enthalpy (kJ/mol) |
| --- | --- | --- |
| C-O | [CH2]C#N + [O]P(=O)(O)O | 333 |
| C-H | N#C[CH]OP(=O)(O)O + hydrogen atom ([H]) | 382 |
| O-P | N#CC[O] + O=[P](O)O | 470 |
| C-C | [C]#N + [CH2]OP(=O)(O)O | 479 |
| O-H | N#CCOP([O])(=O)O + hydrogen atom ([H]) | 486 |
| O-P | N#CCO[P](=O)O + hydroxyl radical ([OH]) | 519 |

CC(N)CCCO:

| bond | radicals formed | bond dissociation enthalpy (kJ/mol) |
| --- | --- | --- |
| C-C | methyl radical ([CH3]) + N[CH]CCCO | 348 |
| C-C | C[CH]N + [CH2]CCO | 352 |
| C-C | [CH2]CC(C)N + [CH2]O | 365 |
| C-N | C[CH]CCCO + amino radical ([NH2]) | 367 |
| C-C | [CH2]C(C)N + [CH2]CO | 383 |
| C-H | C[C](N)CCCO + hydrogen atom ([H]) | 383 |
| C-H | CC(N)CC[CH]O + hydrogen atom ([H]) | 384 |
| C-O | [CH2]CCC(C)N + hydroxyl radical ([OH]) | 401 |
| C-H | CC(N)C[CH]CO + hydrogen atom ([H]) | 410 |
| C-H | CC(N)[CH]CCO + hydrogen atom ([H]) | 412 |
| N-H | CC([NH])CCCO + hydrogen atom ([H]) | 421 |
| C-H | [CH2]C(N)CCCO + hydrogen atom ([H]) | 427 |
| O-H | CC(N)CCC[O] + hydrogen atom ([H]) | 446 |

C#Cc1nccc(F)n1:

| bond | radicals formed | bond dissociation enthalpy (kJ/mol) |
| --- | --- | --- |
| C-H | C#Cc1n[c]cc(F)n1 + hydrogen atom ([H]) | 453 |
| C-H | C#Cc1nc[c]c(F)n1 + hydrogen atom ([H]) | 488 |
| C-F | C#Cc1n[c]ccn1 + fluorine atom ([F]) | 527 |
| C-C | [C]#C + Fc1ccn[c]n1 | 558 |
| C-H | [C]#Cc1nccc(F)n1 + hydrogen atom ([H]) | 561 |

O=CCNCC(=O)O:

| bond | radicals formed | bond dissociation enthalpy (kJ/mol) |
| --- | --- | --- |
| C-H | O=C[CH]NCC(=O)O + hydrogen atom ([H]) | 312 |
| C-N | [CH2]C=O + [NH]CC(=O)O | 315 |
| C-C | formyl radical ([CH]=O) + [CH2]NCC(=O)O | 315 |
| C-N | [NH]CC=O + [CH2]C(=O)O | 327 |
| C-H | O=CCN[CH]C(=O)O + hydrogen atom ([H]) | 331 |
| C-C | [CH2]NCC=O + O=[C]O | 351 |
| C-H | O=[C]CNCC(=O)O + hydrogen atom ([H]) | 370 |
| N-H | O=CC[N]CC(=O)O + hydrogen atom ([H]) | 405 |
| C-O | O=[C]CNCC=O + hydroxyl radical ([OH]) | 452 |

C=CSC(C=C)CO:

| bond | radicals formed | bond dissociation enthalpy (kJ/mol) |
| --- | --- | --- |
| C-S | C=C[S] + C=C[CH]CO | 235 |
| C-C | C=C[CH]SC=C + [CH2]O | 292 |
| C-H | C=CS[C](C=C)CO + hydrogen atom ([H]) | 350 |
| C-S | vinyl radical ([CH]=C) + C=CC([S])CO | 361 |
| C-H | C=CSC([CH]O)C=C + hydrogen atom ([H]) | 395 |
| C-O | [CH2]C(C=C)SC=C + hydroxyl radical ([OH]) | 398 |
| C-C | C=CS[CH]CO + vinyl radical ([CH]=C) | 399 |
| C-H | C=[C]SC(C=C)CO + hydrogen atom ([H]) | 436 |
| O-H | C=CSC(C=C)C[O] + hydrogen atom ([H]) | 448 |
| C-H | C=[C]C(CO)SC=C + hydrogen atom ([H]) | 455 |
| C-H | [CH]=CC(CO)SC=C + hydrogen atom ([H]) | 463 |
| C-H | [CH]=CSC(C=C)CO + hydrogen atom ([H]) | 464 |